Vibrations, calculated (gas phase, harmonic)

CC(=O)C[C@@](C)(O)C#N, C6H9NO2

Harmonic vibrations (cm^-1): 44, 90, 133, 165, 190, 216, 248, 324, 329, 404, 416, 480, 555, 579, 630, 658, 744, 831, 864, 947, 979, 990, 1040, 1110, 1165, 1206, 1230, 1284, 1364, 1402, 1414, 1438, 1452, 1472, 1485, 1490, 1505, 1766, 2281, 3040, 3045, 3056, 3095, 3116, 3144, 3152, 3170, 3704
Zero-point energy: 379.5 kJ/mol
Entropy at 298.15 K (vibrations below 60 cm^-1 counted as 60): 406.7 J/(mol K)
Rotational constants (GHz): 2.374, 1.206, 1.090

c1ccc(Oc2ccc(-c3cccs3)cc2)cc1, C16H12OS

Harmonic vibrations (cm^-1): 13, 31, 39, 59, 95, 120, 201, 217, 240, 327, 372, 392, 410, 417, 422, 494, 500, 534, 589, 591, 615, 629, 644, 682, 704, 705, 738, 763, 766, 800, 834, 839, 842, 862, 868, 885, 915, 917, 962, 978, 980, 982, 1000, 1018, 1034, 1044, 1070, 1097, 1100, 1124, 1170, 1184, 1188, 1233, 1237, 1283, 1289, 1304, 1322, 1334, 1352, 1388, 1446, 1475, 1490, 1528, 1539, 1580, 1622, 1641, 1645, 1661, 3179, 3185, 3190, 3192, 3204, 3204, 3209, 3209, 3212, 3214, 3226, 3256
Zero-point energy: 609.2 kJ/mol
Entropy at 298.15 K (vibrations below 60 cm^-1 counted as 60): 507.7 J/(mol K)
Rotational constants (GHz): 1.313, 0.151, 0.140